Binding of pairs of molecules (calculated, gas phase, best geometry found, against the relaxed molecules far apart, ±0.004 eV):

| pair | interaction energy (eV) | closest contact |
| --- | --- | --- |
| CCl with FF | -0.051 | H···F 2.75 Å |
| C=C[C@@H](O)[SiH3] with CC#N | -0.232 | H···N 2.03 Å |
| O=C=C[SiH3] with CCO | -0.243 | O···H 2.46 Å |
| C=CN with CO | -0.253 | N···H 2.02 Å |